Enthalpies of isomers (calculated, isolated molecules, 298.15 K)

**C14H24N2O3S (±0.013 eV)**

isomer,relative enthalpy (eV)
COC(=O)[C@@H]1C[C@@H]2C[C@@]3(N)CCCS[C@@H]3CCN[C@H]2O1,0.152
COC(=O)[C@@H]1C[C@H]2C[C@@]3(N)CCCS[C@@H]3CCN[C@@H]2O1,0.135
COC(=O)[C@@H]1C[C@@H]2C[C@@]3(N)CCCS[C@H]3CCN[C@@H]2O1,0.121
COC(=O)[C@@H]1C[C@@H]2C[C@]3(N)CCCS[C@H]3CCN[C@@H]2O1,0.000

**C6H3F3N4O4 (±0.03 eV)**

isomer,relative enthalpy (eV)
O=[N+]([O-])c1nncc(/C=N/O)c1OC(F)(F)F,5.984
O=C(O)NC(=O)c1nncc(OC(F)(F)F)n1,0.000

**C7H18NOPSi (±0.009 eV)**

isomer,relative enthalpy (eV)
CP(C)C/C(=N/O)[Si](C)(C)C,0.021
CP(C)C/C(=N\O)[Si](C)(C)C,0.000

**C5H9NO (±0.007 eV)**

isomer,relative enthalpy (eV)
C=CC/C=[N+](\C)[O-],0.190
C=CC/C=[N+](/C)[O-],0.000

**C12H14 (±0.02 eV)**

isomer,relative enthalpy (eV)
C#Cc1cccc(C(C)(C)C)c1,0.642
CC#Cc1ccc(C(C)C)cc1,0.497
C=Cc1cccc(C2CCC2)c1,0.441
C=CCc1ccc(C(=C)C)cc1,0.185
C=C(C)c1ccc(C(=C)C)cc1,0.000

**C5H6N2 (±0.007 eV)**

isomer,relative enthalpy (eV)
C/C=C\C=N/C#N,0.107
C/C=C\C=N\C#N,0.089
C/C=C/C=N\C#N,0.012
C/C=C/C=N/C#N,0.000

**C8H16F2N2O2 (±0.01 eV)**

isomer,relative enthalpy (eV)
CN(COC(F)F)[C@@H]1CCNC[C@H]1O,0.001
CN(COC(F)F)[C@@H]1CCNC[C@@H]1O,0.000

**C10H16OS (±0.01 eV)**

isomer,relative enthalpy (eV)
CC#C[C@H]1CC[C@H]([S@@](C)=O)CC1,0.038
CC#C[C@H]1CC[C@@H]([S@@](C)=O)CC1,0.000